Effects of one substituent, calculated (gas phase, 298.15 K, ±0.5 kcal/mol):

Bond dissociation enthalpy

substituent	molecule	product	bond dissociation enthalpy (kcal/mol)
vinyl	C=CCOc1cccc(C)c1	[CH2]C=C + Cc1cccc([O])c1	51.0
ethynyl	C#CCOc1cccc(C)c1	C#C[CH2] + Cc1cccc([O])c1	51.9
phenyl	Cc1cccc(OCc2ccccc2)c1	Cc1cccc([O])c1 + [CH2]c1ccccc1	53.7
cyano	Cc1cccc(OCC#N)c1	Cc1cccc([O])c1 + [CH2]C#N	54.3
formyl	Cc1cccc(OCC=O)c1	Cc1cccc([O])c1 + [CH2]C=O	57.0
methylthio	CSCOc1cccc(C)c1	[CH2]SC + Cc1cccc([O])c1	58.7
carboxy	Cc1cccc(OCC(=O)O)c1	Cc1cccc([O])c1 + [CH2]C(=O)O	58.8
methoxycarbonyl	COC(=O)COc1cccc(C)c1	[CH2]C(=O)OC + Cc1cccc([O])c1	59.3
mercapto	Cc1cccc(OCS)c1	Cc1cccc([O])c1 + [CH2]S	59.5
acetyl	CC(=O)COc1cccc(C)c1	[CH2]C(C)=O + Cc1cccc([O])c1	59.5
dimethylamino	Cc1cccc(OCN(C)C)c1	Cc1cccc([O])c1 + [CH2]N(C)C	62.3
acetamido	CC(=O)NCOc1cccc(C)c1	[CH2]NC(C)=O + Cc1cccc([O])c1	62.9
carbamoyl	Cc1cccc(OCC(N)=O)c1	Cc1cccc([O])c1 + [CH2]C(N)=O	63.2
cyclopropyl	Cc1cccc(OCC2CC2)c1	Cc1cccc([O])c1 + [CH2]C1CC1	64.0
H	COc1cccc(C)c1	[CH3] + Cc1cccc([O])c1	64.5
amino	Cc1cccc(OCN)c1	Cc1cccc([O])c1 + [CH2]N	64.5
chloro	Cc1cccc(OCCl)c1	Cc1cccc([O])c1 + [CH2]Cl	65.1
trifluoromethyl	Cc1cccc(OCC(F)(F)F)c1	Cc1cccc([O])c1 + [CH2]C(F)(F)F	65.2
nitro	Cc1cccc(OC[N+](=O)[O-])c1	Cc1cccc([O])c1 + [CH2][N+](=O)[O-]	65.3
methylsulfonyl	Cc1cccc(OCS(C)(=O)=O)c1	Cc1cccc([O])c1 + [CH2]S(C)(=O)=O	65.5
bromo	Cc1cccc(OCBr)c1	Cc1cccc([O])c1 + [CH2]Br	65.8
methyl	CCOc1cccc(C)c1	[CH2]C + Cc1cccc([O])c1	66.7
ethyl	CCCOc1cccc(C)c1	[CH2]CC + Cc1cccc([O])c1	67.0
isopropyl	Cc1cccc(OCC(C)C)c1	Cc1cccc([O])c1 + [CH2]C(C)C	67.5
benzyl	Cc1cccc(OCCc2ccccc2)c1	Cc1cccc([O])c1 + [CH2]Cc1ccccc1	67.5
aminomethyl	Cc1cccc(OCCN)c1	Cc1cccc([O])c1 + [CH2]CN	67.9
hydroxymethyl	Cc1cccc(OCCO)c1	Cc1cccc([O])c1 + [CH2]CO	68.0
tert-butyl	Cc1cccc(OCC(C)(C)C)c1	Cc1cccc([O])c1 + [CH2]C(C)(C)C	68.2
acetoxy	CC(=O)OCOc1cccc(C)c1	[CH2]OC(C)=O + Cc1cccc([O])c1	68.6
methoxy	COCOc1cccc(C)c1	[CH2]OC + Cc1cccc([O])c1	68.7
hydroxy	Cc1cccc(OCO)c1	Cc1cccc([O])c1 + [CH2]O	69.2
fluoro	Cc1cccc(OCF)c1	Cc1cccc([O])c1 + [CH2]F	73.2

substituent	molecule	product	bond dissociation enthalpy (kcal/mol)
dimethylamino	CN(C)c1ccc(C(N)=O)[nH]1	CN(C)c1c[c]c(C(N)=O)[nH]1 + [H]	118.2
methylthio	CSc1ccc(C(N)=O)[nH]1	CSc1c[c]c(C(N)=O)[nH]1 + [H]	118.3
aminomethyl	NCc1ccc(C(N)=O)[nH]1	NCc1c[c]c(C(N)=O)[nH]1 + [H]	118.4
amino	NC(=O)c1ccc(N)[nH]1	NC(=O)c1[c]cc(N)[nH]1 + [H]	118.4
isopropyl	CC(C)c1ccc(C(N)=O)[nH]1	CC(C)c1c[c]c(C(N)=O)[nH]1 + [H]	118.4
cyclopropyl	NC(=O)c1ccc(C2CC2)[nH]1	NC(=O)c1[c]cc(C2CC2)[nH]1 + [H]	118.5
benzyl	NC(=O)c1ccc(Cc2ccccc2)[nH]1	NC(=O)c1[c]cc(Cc2ccccc2)[nH]1 + [H]	118.5
tert-butyl	CC(C)(C)c1ccc(C(N)=O)[nH]1	CC(C)(C)c1c[c]c(C(N)=O)[nH]1 + [H]	118.5
mercapto	NC(=O)c1ccc(S)[nH]1	NC(=O)c1[c]cc(S)[nH]1 + [H]	118.5
ethyl	CCc1ccc(C(N)=O)[nH]1	CCc1c[c]c(C(N)=O)[nH]1 + [H]	118.5
methyl	Cc1ccc(C(N)=O)[nH]1	Cc1c[c]c(C(N)=O)[nH]1 + [H]	118.5
hydroxy	NC(=O)c1ccc(O)[nH]1	NC(=O)c1[c]cc(O)[nH]1 + [H]	118.6
acetyl	CC(=O)c1ccc(C(N)=O)[nH]1	CC(=O)c1c[c]c(C(N)=O)[nH]1 + [H]	118.7
H	NC(=O)c1ccc[nH]1	NC(=O)c1[c]cc[nH]1 + [H]	118.7
phenyl	NC(=O)c1ccc(-c2ccccc2)[nH]1	NC(=O)c1[c]cc(-c2ccccc2)[nH]1 + [H]	118.7
methoxycarbonyl	COC(=O)c1ccc(C(N)=O)[nH]1	COC(=O)c1c[c]c(C(N)=O)[nH]1 + [H]	118.8
vinyl	C=Cc1ccc(C(N)=O)[nH]1	C=Cc1c[c]c(C(N)=O)[nH]1 + [H]	118.8
ethynyl	C#Cc1ccc(C(N)=O)[nH]1	C#Cc1c[c]c(C(N)=O)[nH]1 + [H]	118.9
formyl	NC(=O)c1ccc(C=O)[nH]1	NC(=O)c1[c]cc(C=O)[nH]1 + [H]	118.9
carboxy	NC(=O)c1ccc(C(=O)O)[nH]1	NC(=O)c1[c]cc(C(=O)O)[nH]1 + [H]	118.9
methylsulfonyl	CS(=O)(=O)c1ccc(C(N)=O)[nH]1	CS(=O)(=O)c1c[c]c(C(N)=O)[nH]1 + [H]	119.0
trifluoromethyl	NC(=O)c1ccc(C(F)(F)F)[nH]1	NC(=O)c1[c]cc(C(F)(F)F)[nH]1 + [H]	119.1
nitro	NC(=O)c1ccc([N+](=O)[O-])[nH]1	NC(=O)c1[c]cc([N+](=O)[O-])[nH]1 + [H]	119.3

Loss of hydrogen from the alcohol

substituent	molecule	product	reaction enthalpy (kcal/mol)
aminomethyl	CP(C)(=O)CC(O)CCN	CP(C)(=O)CC(=O)CCN + [H][H]	14.8
H	CC(O)CP(C)(C)=O	CC(=O)CP(C)(C)=O + [H][H]	15.8
carboxy	CP(C)(=O)CC(O)CC(=O)O	CP(C)(=O)CC(=O)CC(=O)O + [H][H]	16.3
vinyl	C=CCC(O)CP(C)(C)=O	C=CCC(=O)CP(C)(C)=O + [H][H]	16.9
methoxycarbonyl	COC(=O)CC(O)CP(C)(C)=O	COC(=O)CC(=O)CP(C)(C)=O + [H][H]	18.1
methoxy	COCC(O)CP(C)(C)=O	COCC(=O)CP(C)(C)=O + [H][H]	18.3
trifluoromethyl	CP(C)(=O)CC(O)CC(F)(F)F	CP(C)(=O)CC(=O)CC(F)(F)F + [H][H]	18.6
bromo	CP(C)(=O)CC(O)CBr	CP(C)(=O)CC(=O)CBr + [H][H]	18.8